# Conformers (calculated, isolated molecules, atoms numbered as in the SMILES, hydrogens last, machine-learned potential, ±0.004 eV)

## NCc1c(C(F)(F)F)cnn1CS[C@@]1(N(N)C(=O)O)CS1

| conformer | shape | ΔE (eV) |
| --- | --- | --- |
| 1 | H22-N1-C2-C3 -71°; N1-C2-C3-C4 44°; C3-C4-C5-F6 160°; N10-N11-C12-S13 31°; N11-C12-S13-C14 77° | 0.000 |
| 2 | H22-N1-C2-C3 -82°; N1-C2-C3-C4 86°; C3-C4-C5-F6 -49°; N10-N11-C12-S13 -67°; N11-C12-S13-C14 -107° | 0.012 |
| 3 | H22-N1-C2-C3 64°; N1-C2-C3-C4 -120°; C3-C4-C5-F6 57°; N10-N11-C12-S13 83°; N11-C12-S13-C14 -107° | 0.020 |
| 4 | H22-N1-C2-C3 167°; N1-C2-C3-C4 87°; C3-C4-C5-F6 69°; N10-N11-C12-S13 -70°; N11-C12-S13-C14 -114° | 0.177 |
| 5 | H22-N1-C2-C3 -177°; N1-C2-C3-C4 113°; C3-C4-C5-F6 -175°; N10-N11-C12-S13 107°; N11-C12-S13-C14 143°; hydrogen bond N16-H···N1 2.20 Å | 0.179 |

## C#CC/C=C\CO[C@@H](C=C)[Si](C)(C)C

| conformer | shape | ΔE (eV) |
| --- | --- | --- |
| 1 | C2-C3-C4-C5 123°; C4-C5-C6-O7 -107°; C5-C6-O7-C8 76°; C6-O7-C8-C9 72°; O7-C8-C9-C10 -139° | 0.000 |
| 2 | C2-C3-C4-C5 -121°; C4-C5-C6-O7 32°; C5-C6-O7-C8 63°; C6-O7-C8-C9 57°; O7-C8-C9-C10 -135° | 0.046 |
| 3 | C2-C3-C4-C5 -122°; C4-C5-C6-O7 -109°; C5-C6-O7-C8 71°; C6-O7-C8-C9 75°; O7-C8-C9-C10 16° | 0.048 |
| 4 | C2-C3-C4-C5 114°; C4-C5-C6-O7 118°; C5-C6-O7-C8 -173°; C6-O7-C8-C9 77°; O7-C8-C9-C10 17° | 0.076 |
| 5 | C2-C3-C4-C5 -114°; C4-C5-C6-O7 -96°; C5-C6-O7-C8 -174°; C6-O7-C8-C9 78°; O7-C8-C9-C10 17° | 0.092 |

## C#C[C@@H](B(O)O)[C@@H](c1ccc(C)[nH]1)[C@@]1(N)Cc2ccnnc2O1

| conformer | shape | ΔE (eV) |
| --- | --- | --- |
| 1 | C2-C3-B4-O5 35°; C3-B4-O5-H26 -2°; C3-B4-O6-H27 179°; C2-C3-C7-C8 73°; C3-C7-C8-C9 -3°; hydrogen bond N13-H···N15 2.17 Å | 0.000 |
| 2 | C2-C3-B4-O5 83°; C3-B4-O5-H26 -172°; C3-B4-O6-H27 -7°; C2-C3-C7-C8 45°; C3-C7-C8-C9 -132° | 0.037 |
| 3 | C2-C3-B4-O5 -112°; C3-B4-O5-H26 -15°; C3-B4-O6-H27 -11°; C2-C3-C7-C8 56°; C3-C7-C8-C9 -133° | 0.161 |
| 4 | C2-C3-B4-O5 15°; C3-B4-O5-H26 -179°; C3-B4-O6-H27 -161°; C2-C3-C7-C8 146°; C3-C7-C8-C9 48° | 0.207 |
| 5 | C2-C3-B4-O5 -124°; C3-B4-O5-H26 -175°; C3-B4-O6-H27 174°; C2-C3-C7-C8 58°; C3-C7-C8-C9 45° | 0.274 |

## C#C[C@@H](B(O)O)[C@@H](c1ccc(C)[nH]1)[C@]1(N)Cc2ccnnc2O1

| conformer | shape | ΔE (eV) |
| --- | --- | --- |
| 1 | C2-C3-B4-O5 -175°; C3-B4-O5-H26 -2°; C3-B4-O6-H27 1°; C2-C3-C7-C8 -63°; C3-C7-C8-C9 -108° | 0.000 |
| 2 | C2-C3-B4-O5 72°; C3-B4-O5-H26 -172°; C3-B4-O6-H27 175°; C2-C3-C7-C8 56°; C3-C7-C8-C9 25° | 0.015 |
| 3 | C2-C3-B4-O5 -132°; C3-B4-O5-H26 -175°; C3-B4-O6-H27 173°; C2-C3-C7-C8 61°; C3-C7-C8-C9 -105°; hydrogen bond N13-H···N15 2.30 Å | 0.050 |
| 4 | C2-C3-B4-O5 63°; C3-B4-O5-H26 160°; C3-B4-O6-H27 179°; C2-C3-C7-C8 52°; C3-C7-C8-C9 100° | 0.070 |
| 5 | C2-C3-B4-O5 7°; C3-B4-O5-H26 0°; C3-B4-O6-H27 8°; C2-C3-C7-C8 -63°; C3-C7-C8-C9 88° | 0.148 |

## C#C[C@@H](B(O)O)[C@H](c1ccc(C)[nH]1)[C@]1(N)Cc2ccnnc2O1

| conformer | shape | ΔE (eV) |
| --- | --- | --- |
| 1 | C2-C3-B4-O5 156°; C3-B4-O5-H26 -2°; C3-B4-O6-H27 7°; C2-C3-C7-C8 178°; C3-C7-C8-C9 128° | 0.000 |
| 2 | C2-C3-B4-O5 -11°; C3-B4-O5-H26 10°; C3-B4-O6-H27 173°; C2-C3-C7-C8 64°; C3-C7-C8-C9 129° | 0.000 |
| 3 | C2-C3-B4-O5 -177°; C3-B4-O5-H26 -5°; C3-B4-O6-H27 -1°; C2-C3-C7-C8 73°; C3-C7-C8-C9 123° | 0.092 |
| 4 | C2-C3-B4-O5 180°; C3-B4-O5-H26 0°; C3-B4-O6-H27 12°; C2-C3-C7-C8 71°; C3-C7-C8-C9 155° | 0.224 |
| 5 | C2-C3-B4-O5 10°; C3-B4-O5-H26 171°; C3-B4-O6-H27 -175°; C2-C3-C7-C8 61°; C3-C7-C8-C9 -45° | 0.347 |

## CS[C@@H]1CC[C@@H]2NC[C@@H](/N=N/[C@@H]3CNC[C@H](C#N)C3)C[C@@H]2C1

| conformer | shape | ΔE (eV) |
| --- | --- | --- |
| 1 | C1-S2-C3-C4 -172°; C8-C9-N10-N11 -118°; N10-N11-C12-C13 -117°; S2 on C3 equatorial; N7 on C6 axial; C20 on C21 equatorial; C5 on C6 equatorial; N10 on C9 equatorial; C22 on C21 axial; N11 on C12 equatorial; C17 on C16 equatorial | 0.000 |
| 2 | C1-S2-C3-C4 -66°; C8-C9-N10-N11 -109°; N10-N11-C12-C13 -108°; S2 on C3 equatorial; N7 on C6 axial; C20 on C21 equatorial; C5 on C6 equatorial; N10 on C9 equatorial; C22 on C21 axial; N11 on C12 equatorial; C17 on C16 equatorial | 0.006 |
| 3 | C1-S2-C3-C4 60°; C8-C9-N10-N11 -122°; N10-N11-C12-C13 -120°; S2 on C3 equatorial; N7 on C6 axial; C20 on C21 equatorial; C5 on C6 equatorial; N10 on C9 equatorial; C22 on C21 axial; N11 on C12 equatorial; C17 on C16 equatorial | 0.028 |
| 4 | C1-S2-C3-C4 -66°; C8-C9-N10-N11 4°; N10-N11-C12-C13 -117°; S2 on C3 equatorial; N7 on C6 axial; C20 on C21 equatorial; C5 on C6 equatorial; N10 on C9 equatorial; C22 on C21 axial; N11 on C12 equatorial; C17 on C16 equatorial | 0.068 |
| 5 | C1-S2-C3-C4 -66°; C8-C9-N10-N11 -128°; N10-N11-C12-C13 66°; S2 on C3 equatorial; N7 on C6 axial; C20 on C21 equatorial; C5 on C6 equatorial; N10 on C9 equatorial; C22 on C21 axial; N11 on C12 equatorial; C17 on C16 equatorial | 0.068 |